# Calculated vibrations (gas phase, harmonic)

## COC(Cc1ccccc1)(OC)c1cccs1, C14H16O2S

Frequencies (harmonic, cm-1): 28, 35, 62, 79, 96, 105, 126, 142, 175, 203, 206, 250, 268, 318, 354, 367, 387, 412, 438, 475, 514, 578, 594, 629, 637, 667, 687, 710, 715, 768, 773, 845, 854, 859, 865, 875, 922, 926, 986, 996, 1004, 1018, 1024, 1051, 1060, 1072, 1096, 1105, 1117, 1162, 1172, 1184, 1186, 1193, 1200, 1221, 1225, 1243, 1264, 1304, 1340, 1348, 1366, 1389, 1469, 1474, 1478, 1481, 1489, 1496, 1508, 1519, 1528, 1534, 1574, 1633, 1654, 3030, 3036, 3054, 3100, 3107, 3112, 3145, 3148, 3169, 3179, 3189, 3197, 3206, 3209, 3223, 3250
Zero-point energy: 169.3 kcal/mol
Entropy at 298.15 K (vibrations below 60 cm^-1 counted as 60): 539.0 J/(mol K)
Rotational constants (GHz): 0.587, 0.384, 0.292

## COC(Cc1ccco1)(OC)C(C)(C)C, C12H20O3

Frequencies (harmonic, cm-1): 48, 53, 72, 101, 127, 153, 192, 206, 222, 228, 239, 254, 264, 278, 306, 316, 324, 342, 354, 377, 409, 429, 482, 558, 609, 614, 665, 729, 738, 761, 825, 839, 864, 881, 901, 949, 953, 954, 965, 1008, 1027, 1034, 1044, 1068, 1099, 1109, 1125, 1171, 1180, 1182, 1190, 1207, 1228, 1231, 1251, 1267, 1275, 1286, 1312, 1370, 1399, 1405, 1428, 1432, 1468, 1471, 1480, 1490, 1493, 1498, 1505, 1508, 1514, 1516, 1525, 1529, 1533, 1544, 1636, 3026, 3036, 3036, 3039, 3048, 3072, 3099, 3107, 3111, 3112, 3122, 3124, 3126, 3128, 3132, 3136, 3155, 3258, 3280, 3292
Zero-point energy: 191.6 kcal/mol
Entropy at 298.15 K (vibrations below 60 cm^-1 counted as 60): 526.0 J/(mol K)
Rotational constants (GHz): 1.110, 0.404, 0.386